## Reaction enthalpies from bond strengths (calculated, isolated molecules, 298.15 K, bond dissociation enthalpies in kcal/mol, from a machine-learned potential, ±0.5 kcal/mol)

CCc1cocn1 + hydrogen chloride (Cl) -> chloroethane (CCCl) + c1cocn1; broken C-C in CCc1cocn1 110.6, Cl-H in hydrogen chloride (Cl) 103.0; formed C-Cl in chloroethane (CCCl) 84.7, C-H in c1cocn1 119.2; ΔH 213.6 - 203.9 = 9.7 kcal/mol